Computed geometry of C=CC/N=C/C=C/c1ccc(F)cc1, C12H12FN (isolated molecules, Å, at the energy minimum)

Rotational constants (GHz): 2.717, 0.192, 0.186

26
C12H12FN
C -1.338 -0.375 1.105
H -0.015 0.036 4.034
H -1.139 0.900 -1.175
C -0.273 0.270 -0.991
C -2.446 -0.881 3.078
H 2.061 -1.176 -1.162
H -0.293 1.793 -3.163
N -1.312 -1.039 2.193
C 1.909 -0.489 -1.982
H -2.881 -1.870 3.246
H 0.578 -1.088 0.411
C 0.593 1.173 -3.112
C 0.757 0.306 -2.028
C -0.835 0.114 4.733
C 2.666 0.460 -4.034
H -2.864 -0.220 5.126
H -0.635 0.526 5.710
H 1.423 1.929 -4.961
H 3.760 -1.024 -2.955
H -2.181 0.280 0.849
C -2.058 -0.299 4.406
C 2.868 -0.416 -2.980
F 3.593 0.531 -5.002
C -0.249 -0.442 0.147
C 1.543 1.260 -4.122
H -3.233 -0.258 2.629